Conformers, computed (gas phase, atoms numbered as in the SMILES, hydrogens last, ±0.004 eV)

CO[C@@H](Cl)Oc1[nH]c(CO[C@]23CCCCCC[C@@H]2CC3)nc1Br

conformer: shape, relative energy (eV)
- 1: C1-O2-C3-Cl4 -68°; O2-C3-O5-C6 165°; C3-O5-C6-N7 99°; N7-C8-C9-O10 47°; C8-C9-O10-C11 99°, 0.000
- 2: C1-O2-C3-Cl4 170°; O2-C3-O5-C6 166°; C3-O5-C6-N7 99°; N7-C8-C9-O10 17°; C8-C9-O10-C11 -164°, 0.013
- 3: C1-O2-C3-Cl4 -58°; O2-C3-O5-C6 73°; C3-O5-C6-N7 -69°; N7-C8-C9-O10 -6°; C8-C9-O10-C11 171°, 0.019
- 4: C1-O2-C3-Cl4 169°; O2-C3-O5-C6 -66°; C3-O5-C6-N7 47°; N7-C8-C9-O10 -9°; C8-C9-O10-C11 156°; hydrogen bond N7-H···O2 2.28 Å, 0.095
- 5: C1-O2-C3-Cl4 170°; O2-C3-O5-C6 165°; C3-O5-C6-N7 101°; N7-C8-C9-O10 56°; C8-C9-O10-C11 100°, 0.132

CC(C)(C)[C@H]1C=C[C@@H](C=O)C=C1

- 1: C1-C2-C5-C6 -63°; C7-C8-C9-O10 -120°, 0.000
- 2: C1-C2-C5-C6 59°; C7-C8-C9-O10 125°, 0.040

CN(C)c1cccc(C(=O)C[N+](=O)[O-])c1

- 1: C1-N2-C4-C5 17°; C7-C8-C9-O10 -179°; C8-C9-C11-N12 -180°; C9-C11-N12-O13 90°, 0.000
- 2: C1-N2-C4-C5 162°; C7-C8-C9-O10 11°; C8-C9-C11-N12 56°; C9-C11-N12-O13 -133°, 0.017
- 3: C1-N2-C4-C5 -164°; C7-C8-C9-O10 -166°; C8-C9-C11-N12 57°; C9-C11-N12-O13 44°, 0.019
- 4: C1-N2-C4-C5 -164°; C7-C8-C9-O10 3°; C8-C9-C11-N12 180°; C9-C11-N12-O13 90°, 0.039
- 5: C1-N2-C4-C5 -17°; C7-C8-C9-O10 -171°; C8-C9-C11-N12 -96°; C9-C11-N12-O13 -109°, 0.089

C=C(C)/C=C/c1cccc([Si](C)(C)C)c1

- 1: C1-C2-C4-C5 -179°; C4-C5-C6-C7 -174°; C9-C10-Si11-C12 -176°, 0.000
- 2: C1-C2-C4-C5 180°; C4-C5-C6-C7 -2°; C9-C10-Si11-C12 65°, 0.001
- 3: C1-C2-C4-C5 35°; C4-C5-C6-C7 14°; C9-C10-Si11-C12 5°, 0.136
- 4: C1-C2-C4-C5 35°; C4-C5-C6-C7 -163°; C9-C10-Si11-C12 6°, 0.139